Bond strengths, computed (gas phase, 298.15 K, ±0.5 kcal/mol):

CC(=O)CN(C)C=O

bond	radicals formed	bond dissociation enthalpy (kcal/mol)
C-H	[CH2]C(=O)CN(C)C=O + hydrogen atom, [H]	96.4
C-H	CC(=O)CN(C)[C]=O + hydrogen atom, [H]	95.2
C-H	[CH2]N(C=O)CC(C)=O + hydrogen atom, [H]	94.3
C-N	C[N]CC(C)=O + formyl radical, [CH]=O	94.3
C-N	CC(=O)C[N]C=O + methyl radical, [CH3]	93.1
C-N	[CH2]C(C)=O + C[N]C=O	87.5
C-C	methyl radical, [CH3] + CN(C=O)C[C]=O	85.4
C-H	CC(=O)[CH]N(C)C=O + hydrogen atom, [H]	84.0
C-C	acetyl radical, C[C]=O + [CH2]N(C)C=O	76.2

CC(=O)CN(C=O)CNC(C)=O

bond	radicals formed	bond dissociation enthalpy (kcal/mol)
N-H	CC(=O)CN(C=O)C[N]C(C)=O + hydrogen atom, [H]	112.5
C-N	CC(=O)CN(C=O)C[NH] + acetyl radical, C[C]=O	100.6
C-N	CC(=O)C[N]CNC(C)=O + formyl radical, [CH]=O	99.0
C-H	[CH2]C(=O)NCN(C=O)CC(C)=O + hydrogen atom, [H]	99.0
C-H	[CH2]C(=O)CN(C=O)CNC(C)=O + hydrogen atom, [H]	97.4
C-H	CC(=O)CN([CH]NC(C)=O)C=O + hydrogen atom, [H]	95.7
C-N	[CH2]N(C=O)CC(C)=O + CC([NH])=O	95.6
C-H	CC(=O)CN([C]=O)CNC(C)=O + hydrogen atom, [H]	95.5
C-N	CC(=O)C[N]C=O + [CH2]NC(C)=O	93.8
C-N	[CH2]C(C)=O + CC(=O)NC[N]C=O	92.9
C-C	CC(=O)CN(C=O)CN[C]=O + methyl radical, [CH3]	91.4
C-H	CC(=O)[CH]N(C=O)CNC(C)=O + hydrogen atom, [H]	89.1
C-C	methyl radical, [CH3] + CC(=O)NCN(C=O)C[C]=O	87.7
C-C	acetyl radical, C[C]=O + [CH2]N(C=O)CNC(C)=O	79.7